## Calculated conformers of OCCc1ccc(O)s1 (isolated molecules, atoms numbered as in the SMILES, hydrogens last, ±0.4 kJ/mol)

| conformer | shape | energy above the lowest (kJ/mol) |
| --- | --- | --- |
| 1 | H10-O1-C2-C3 55°; O1-C2-C3-C4 -61°; C2-C3-C4-C5 94°; C6-C7-O8-H17 1° | 0.00 |
| 2 | H10-O1-C2-C3 54°; O1-C2-C3-C4 -61°; C2-C3-C4-C5 98°; C6-C7-O8-H17 175° | 1.55 |
| 3 | H10-O1-C2-C3 -64°; O1-C2-C3-C4 66°; C2-C3-C4-C5 95°; C6-C7-O8-H17 0° | 2.62 |
| 4 | H10-O1-C2-C3 -180°; O1-C2-C3-C4 -179°; C2-C3-C4-C5 -108°; C6-C7-O8-H17 -2° | 6.69 |
| 5 | H10-O1-C2-C3 70°; O1-C2-C3-C4 176°; C2-C3-C4-C5 -104°; C6-C7-O8-H17 -1° | 7.39 |